**Electron affinities of radicals, calculated (isolated molecules, 298.15 K, machine-learned potential, ±0.6 kcal/mol)**

{"radical": "O=C([N]c1ncncc1C#CO)NC1CCc2ccccc21", "anion": "O=C([N-]c1ncncc1C#CO)NC1CCc2ccccc21", "electron_affinity_kcal_per_mol": 78.2}
{"radical": "[O]C#Cc1cncnc1NC(=O)NC1CCc2ccccc21", "anion": "O=C(Nc1ncncc1C#C[O-])NC1CCc2ccccc21", "electron_affinity_kcal_per_mol": 73.2}
{"radical": "[NH]C(=O)COC(=O)c1cccc(N)c1", "anion": "[NH-]C(=O)COC(=O)c1cccc(N)c1", "electron_affinity_kcal_per_mol": 73.4}
{"radical": "NC(=O)[CH]OC(=O)c1cccc(N)c1", "anion": "NC(=O)[CH-]OC(=O)c1cccc(N)c1", "electron_affinity_kcal_per_mol": 39.7}
{"radical": "[NH]c1cccc(C(=O)OCC(N)=O)c1", "anion": "[NH-]c1cccc(C(=O)OCC(N)=O)c1", "electron_affinity_kcal_per_mol": 51.3}